# Reaction energies (calculated, gas phase, 298.15 K, ±0.7 kcal/mol)

| reaction | type | reaction enthalpy (kcal/mol) |
| --- | --- | --- |
| CS(=O)(=O)COC(=O)C(N)C=O + hydrogen, [H][H] → CS(=O)(=O)COC(=O)C(N)CO | hydrogenation of the C=O bond | -22.4 |
| CS(=O)(=O)COC(=O)C(N)C=O + hydrogen peroxide, OO → CS(=O)(=O)COC(=O)C(N)C(=O)O + water, O | oxidation of the C(=O)-H group with hydrogen peroxide | -88.9 |